**Geometry (computed, gas phase, Å, at the energy minimum)**

**Cc1nn(C(F)F)c2ncccc12, C8H7F2N3**

20
C8H7F2N3
C 0.689 2.329 -1.551
C 0.372 0.981 -1.011
N 0.409 -0.087 -1.778
N 0.069 -1.149 -0.991
C 0.027 -2.467 -1.497
F 1.229 -2.828 -1.990
F -0.851 -2.560 -2.515
C -0.182 -0.762 0.295
N -0.532 -1.556 1.304
C -0.714 -0.906 2.451
C -0.561 0.481 2.620
C -0.197 1.275 1.547
C 0.003 0.628 0.327
H -0.164 2.999 -1.444
H 0.944 2.251 -2.604
H 1.529 2.772 -1.016
H -0.262 -3.137 -0.692
H -1.000 -1.518 3.296
H -0.733 0.911 3.595
H -0.075 2.344 1.653

Rotational constants (GHz): 1.231, 0.682, 0.477

**CCO[C@@H]1CC[C@@](/C=N/O)(OC)[C@@H]2CCOCCC[C@@H]21, C15H27NO4**

47
C15H27NO4
C 4.722 0.947 -0.993
C 3.646 0.386 -0.095
O 2.649 -0.188 -0.917
C 1.577 -0.769 -0.196
C 0.847 -1.697 -1.144
C -0.284 -2.429 -0.433
C -1.265 -1.502 0.287
C -2.246 -0.832 -0.636
N -2.251 -1.071 -1.885
O -3.274 -0.347 -2.519
O -2.049 -2.244 1.236
C -2.743 -3.360 0.711
C -0.478 -0.498 1.161
C -1.356 0.351 2.097
C -1.803 1.727 1.643
O -0.721 2.647 1.699
C -0.502 3.396 0.518
C 0.506 2.729 -0.400
C 0.178 1.269 -0.713
C 0.613 0.274 0.391
H 5.528 1.375 -0.399
H 4.311 1.726 -1.633
H 5.132 0.163 -1.626
H 4.055 -0.381 0.573
H 3.224 1.178 0.532
H 1.992 -1.359 0.635
H 0.454 -1.121 -1.982
H 1.555 -2.418 -1.552
H 0.132 -3.083 0.338
H -0.817 -3.055 -1.147
H -2.993 -0.173 -0.198
H -3.175 -0.608 -3.437
H -2.065 -4.180 0.470
H -3.316 -3.101 -0.182
H -3.427 -3.685 1.490
H 0.067 -1.172 1.831
H -0.802 0.508 3.025
H -2.237 -0.235 2.366
H -2.233 1.713 0.641
H -2.582 2.081 2.325
H -0.141 4.377 0.829
H -1.450 3.544 -0.010
H 0.545 3.307 -1.327
H 1.500 2.788 0.050
H -0.882 1.180 -0.949
H 0.709 1.002 -1.626
H 1.151 0.843 1.152

Rotational constants (GHz): 0.411, 0.271, 0.220

**CCO[C@@H]1CC[C@](/C=N/O)(OC)[C@@H]2CCOCCC[C@@H]21, C15H27NO4**

47
C15H27NO4
C -4.024 1.761 0.962
C -3.592 0.430 0.396
O -2.181 0.427 0.319
C -1.640 -0.808 -0.137
C -1.464 -1.769 1.032
C -0.384 -1.267 1.980
C 0.948 -1.125 1.258
C 1.415 -2.497 0.833
N 1.947 -2.716 -0.302
O 2.358 -4.054 -0.405
O 1.868 -0.699 2.271
C 3.186 -0.432 1.827
C 0.834 -0.125 0.086
C 0.749 1.325 0.591
C 1.485 2.357 -0.260
O 0.732 2.842 -1.359
C 1.050 2.298 -2.622
C 0.753 0.804 -2.767
C -0.535 0.395 -2.040
C -0.313 -0.553 -0.858
H -3.605 1.901 1.957
H -3.677 2.572 0.326
H -5.110 1.810 1.031
H -3.946 -0.389 1.032
H -4.012 0.276 -0.605
H -2.334 -1.241 -0.869
H -1.198 -2.755 0.639
H -2.408 -1.886 1.564
H -0.660 -0.290 2.379
H -0.254 -1.943 2.826
H 1.344 -3.296 1.570
H 2.723 -4.092 -1.292
H 3.233 0.479 1.226
H 3.784 -0.294 2.723
H 3.596 -1.257 1.244
H 1.762 -0.224 -0.482
H 1.185 1.366 1.590
H -0.288 1.643 0.689
H 2.447 1.960 -0.609
H 1.695 3.231 0.359
H 2.100 2.500 -2.865
H 0.431 2.861 -3.320
H 1.598 0.218 -2.404
H 0.683 0.591 -3.834
H -1.218 -0.100 -2.733
H -1.042 1.289 -1.680
H -0.019 -1.524 -1.267

Rotational constants (GHz): 0.389, 0.289, 0.230